**Effects of one substituent (calculated, gas phase, 298.15 K, ±2 kJ/mol)**

**Loss of hydrogen from the alcohol**

| substituent | molecule | product | reaction enthalpy (kJ/mol) |
| --- | --- | --- | --- |
| amino | CC(=O)OCC(N)O | CC(=O)OCC(N)=O + [H][H] | 14 |
| methoxy | COC(O)COC(C)=O | COC(=O)COC(C)=O + [H][H] | 18 |
| hydroxy | CC(=O)OCC(O)O | CC(=O)OCC(=O)O + [H][H] | 19 |
| 4-chlorophenyl | CC(=O)OCC(O)c1ccc(Cl)cc1 | CC(=O)OCC(=O)c1ccc(Cl)cc1 + [H][H] | 65 |
| acetoxy | CC(=O)OCC(O)OC(C)=O | CC(=O)OCC(=O)OC(C)=O + [H][H] | 68 |
| 4-pyridyl | CC(=O)OCC(O)c1ccncc1 | CC(=O)OCC(=O)c1ccncc1 + [H][H] | 71 |
| propargyl | C#CCC(O)COC(C)=O | C#CCC(=O)COC(C)=O + [H][H] | 77 |
| chloromethyl | CC(=O)OCC(O)CCl | CC(=O)OCC(=O)CCl + [H][H] | 82 |
| H | CC(=O)OCCO | CC(=O)OCC=O + [H][H] | 84 |
| cyano | CC(=O)OCC(O)C#N | CC(=O)OCC(=O)C#N + [H][H] | 94 |

**Proton affinity**

| substituent | molecule | product | proton affinity (kJ/mol) |
| --- | --- | --- | --- |
| H | COC(CO)OC | COC(CO)[OH+]C | 839 |
| 4-fluorophenyl | COC(CO)(OC)c1ccc(F)cc1 | COC(CO)([OH+]C)c1ccc(F)cc1 | 854 |
| methyl | COC(C)(CO)OC | COC(C)(CO)[OH+]C | 854 |
| dimethylphosphino | COC(CO)(OC)P(C)C | COC(CO)([OH+]C)P(C)C | 859 |
| methoxymethyl | COCC(CO)(OC)OC | COCC(CO)(OC)[OH+]C | 862 |
| cyclobutyl | COC(CO)(OC)C1CCC1 | COC(CO)([OH+]C)C1CCC1 | 863 |
| cyclopropyl | COC(CO)(OC)C1CC1 | COC(CO)([OH+]C)C1CC1 | 867 |